# Effects of one substituent (calculated, isolated molecules, 298.15 K, ±2 kJ/mol)

## Bond dissociation enthalpy

substituent: molecule | product | bond dissociation enthalpy (kJ/mol)
- 4-aminophenyl: N#Cc1ccc(C(N)Cc2ccc(N)cc2)cc1 | N#Cc1ccc([CH]N)cc1 + [CH2]c1ccc(N)cc1 | 243
- phenyl: N#Cc1ccc(C(N)Cc2ccccc2)cc1 | N#Cc1ccc([CH]N)cc1 + [CH2]c1ccccc1 | 246
- chloro: N#Cc1ccc(C(N)CCl)cc1 | N#Cc1ccc([CH]N)cc1 + [CH2]Cl | 289
- carboxymethyl: N#Cc1ccc(C(N)CCC(=O)O)cc1 | N#Cc1ccc([CH]N)cc1 + [CH2]CC(=O)O | 290
- H: CC(N)c1ccc(C#N)cc1 | [CH3] + N#Cc1ccc([CH]N)cc1 | 292
- aminomethyl: N#Cc1ccc(C(N)CCN)cc1 | N#Cc1ccc([CH]N)cc1 + [CH2]CN | 294

## Proton affinity

substituent: molecule | product | proton affinity (kJ/mol)
- trifluoromethyl: FC(F)(F)c1cccc(NCC2CC2)c1 | FC(F)(F)c1cccc([NH2+]CC2CC2)c1 | 905
- methylsulfonyl: CS(=O)(=O)c1cccc(NCC2CC2)c1 | CS(=O)(=O)c1cccc([NH2+]CC2CC2)c1 | 905
- chloro: Clc1cccc(NCC2CC2)c1 | Clc1cccc([NH2+]CC2CC2)c1 | 915
- bromo: Brc1cccc(NCC2CC2)c1 | Brc1cccc([NH2+]CC2CC2)c1 | 916
- carboxy: O=C(O)c1cccc(NCC2CC2)c1 | O=C(O)c1cccc([NH2+]CC2CC2)c1 | 920
- methoxycarbonyl: COC(=O)c1cccc(NCC2CC2)c1 | COC(=O)c1cccc([NH2+]CC2CC2)c1 | 928
- carbamoyl: NC(=O)c1cccc(NCC2CC2)c1 | NC(=O)c1cccc([NH2+]CC2CC2)c1 | 928
- H: c1ccc(NCC2CC2)cc1 | c1ccc([NH2+]CC2CC2)cc1 | 933
- vinyl: C=Cc1cccc(NCC2CC2)c1 | C=Cc1cccc([NH2+]CC2CC2)c1 | 935
- phenyl: c1ccc(-c2cccc(NCC3CC3)c2)cc1 | c1ccc(-c2cccc([NH2+]CC3CC3)c2)cc1 | 939
- methylthio: CSc1cccc(NCC2CC2)c1 | CSc1cccc([NH2+]CC2CC2)c1 | 941
- methoxy: COc1cccc(NCC2CC2)c1 | COc1cccc([NH2+]CC2CC2)c1 | 942
- ethyl: CCc1cccc(NCC2CC2)c1 | CCc1cccc([NH2+]CC2CC2)c1 | 942
- isopropyl: CC(C)c1cccc(NCC2CC2)c1 | CC(C)c1cccc([NH2+]CC2CC2)c1 | 943
- cyclopropyl: c1cc(NCC2CC2)cc(C2CC2)c1 | c1cc([NH2+]CC2CC2)cc(C2CC2)c1 | 944
- hydroxymethyl: OCc1cccc(NCC2CC2)c1 | OCc1cccc([NH2+]CC2CC2)c1 | 945
- amino: Nc1cccc(NCC2CC2)c1 | Nc1cccc([NH2+]CC2CC2)c1 | 947
- acetamido: CC(=O)Nc1cccc(NCC2CC2)c1 | CC(=O)Nc1cccc([NH2+]CC2CC2)c1 | 949
- aminomethyl: NCc1cccc(NCC2CC2)c1 | NCc1cccc([NH2+]CC2CC2)c1 | 950
- benzyl: c1ccc(Cc2cccc(NCC3CC3)c2)cc1 | c1ccc(Cc2cccc([NH2+]CC3CC3)c2)cc1 | 951

- cyano: CC(C)C(O)C(=O)OCC#N | CC(C)C(O)C(=O)[OH+]CC#N | 732
- trifluoromethyl: CC(C)C(O)C(=O)OCC(F)(F)F | CC(C)C(O)C(=O)[OH+]CC(F)(F)F | 745
- fluoro: CC(C)C(O)C(=O)OCF | CC(C)C(O)C(=O)[OH+]CF | 749
- chloro: CC(C)C(O)C(=O)OCCl | CC(C)C(O)C(=O)[OH+]CCl | 759
- methylsulfonyl: CC(C)C(O)C(=O)OCS(C)(=O)=O | CC(C)C(O)C(=O)[OH+]CS(C)(=O)=O | 763
- hydroxy: CC(C)C(O)C(=O)OCO | CC(C)C(O)C(=O)[OH+]CO | 766
- H: COC(=O)C(O)C(C)C | C[OH+]C(=O)C(O)C(C)C | 771
- ethynyl: C#CCOC(=O)C(O)C(C)C | C#CC[OH+]C(=O)C(O)C(C)C | 774
- methoxy: COCOC(=O)C(O)C(C)C | COC[OH+]C(=O)C(O)C(C)C | 775
- carboxy: CC(C)C(O)C(=O)OCC(=O)O | CC(C)C(O)C(=O)[OH+]CC(=O)O | 777
- methyl: CCOC(=O)C(O)C(C)C | CC[OH+]C(=O)C(O)C(C)C | 783
- vinyl: C=CCOC(=O)C(O)C(C)C | C=CC[OH+]C(=O)C(O)C(C)C | 788
- ethyl: CCCOC(=O)C(O)C(C)C | CCC[OH+]C(=O)C(O)C(C)C | 788
- methylthio: CSCOC(=O)C(O)C(C)C | CSC[OH+]C(=O)C(O)C(C)C | 789
- acetyl: CC(=O)COC(=O)C(O)C(C)C | CC(=O)C[OH+]C(=O)C(O)C(C)C | 796
- cyclopropyl: CC(C)C(O)C(=O)OCC1CC1 | CC(C)C(O)C(=O)[OH+]CC1CC1 | 797
- phenyl: CC(C)C(O)C(=O)OCc1ccccc1 | CC(C)C(O)C(=O)[OH+]Cc1ccccc1 | 797
- tert-butyl: CC(C)C(O)C(=O)OCC(C)(C)C | CC(C)C(O)C(=O)[OH+]CC(C)(C)C | 797
- hydroxymethyl: CC(C)C(O)C(=O)OCCO | CC(C)C(O)C(=O)[OH+]CCO | 800
- benzyl: CC(C)C(O)C(=O)OCCc1ccccc1 | CC(C)C(O)C(=O)[OH+]CCc1ccccc1 | 805